Geometry (computed, gas phase, Å, at the energy minimum):

CP(C)[C@]1(/C(=N/O)C(=O)Oc2csc3c2CCN3)CCCOC1, C15H21N2O4PS:

Rotational constants (GHz): 0.373, 0.149, 0.130

44
C15H21N2O4PS
H 2.806 -3.183 -1.721
H -1.526 -4.058 0.992
O 0.689 0.869 0.914
C 0.617 2.247 1.018
H -0.530 -2.741 1.609
H 2.518 3.048 0.238
H 0.620 -3.815 -0.318
N -1.631 4.734 2.220
H 1.598 0.388 -2.766
O 2.338 0.831 -0.640
C -1.873 2.338 2.143
O 2.819 -1.267 1.564
C -1.115 -3.075 0.753
C 2.697 -2.305 -2.356
S 0.976 4.781 1.049
C 1.518 0.280 0.041
H -2.902 -2.472 -0.294
O -1.752 -0.819 0.145
H -1.933 5.606 1.811
H 3.181 -1.454 -1.877
H 3.213 -1.954 2.106
C 1.026 -0.300 -3.383
C -1.001 -0.866 -1.049
H -2.378 1.556 1.578
H -3.350 3.750 2.987
C 0.235 -1.770 -0.946
H -0.816 -3.596 -1.311
C 1.556 3.185 0.692
C -2.249 -2.099 0.506
C -0.519 4.153 1.598
P 0.920 -2.003 -2.698
H -3.227 3.750 1.215
H 3.189 -2.511 -3.306
H -2.851 -1.945 1.399
C 1.242 -1.202 0.016
C -2.664 3.665 2.148
H 1.516 -0.391 -4.353
H 0.028 0.098 -3.562
H -1.710 1.974 3.160
H -1.628 -1.239 -1.872
C -0.583 2.798 1.531
C -0.237 -3.165 -0.490
H -0.728 0.164 -1.274
N 1.902 -1.985 0.781

CP(C)[C@]1(C(=O)Cc2onnc2Cl)CCN(CN)[C@H]2NCC[C@@H]21, C14H23ClN5O2P:

Rotational constants (GHz): 0.430, 0.125, 0.122

46
C14H23ClN5O2P
N 0.498 0.663 6.021
H 3.805 -1.015 -0.013
H -0.442 3.768 -1.538
C -1.789 -1.531 -1.216
C 2.089 0.771 4.582
C 2.911 -0.569 0.424
C -1.227 -1.435 0.192
H 3.029 0.512 0.370
O 0.308 -1.388 2.500
H -2.017 -1.060 0.848
C 1.507 -2.898 -0.051
C -0.478 0.857 -0.311
H -2.480 -1.205 -4.795
C -2.865 -0.297 -2.998
N -1.340 1.983 -2.208
H 1.541 1.365 1.905
H -0.956 -2.421 0.560
P 1.491 -1.149 -0.601
H -2.662 -2.184 -1.202
H -3.303 0.680 -3.201
H 0.747 -3.472 -0.576
Cl 3.698 0.802 4.044
H 0.649 2.664 0.258
C 0.310 -0.399 1.800
C -1.058 0.643 -1.714
C -0.025 -0.469 0.326
O -0.072 0.783 4.718
N 1.749 0.659 5.903
C 0.667 0.958 2.412
H -1.055 -1.976 -1.903
C 0.502 2.003 -0.594
N -2.217 -0.217 -1.696
H -1.316 1.239 0.287
H 1.364 -2.993 1.026
H -0.159 1.651 2.242
H -2.146 2.321 -1.690
H -3.672 -1.022 -2.906
H 1.477 1.613 -0.888
H 2.853 -0.880 1.468
C -0.151 2.752 -1.792
C 0.945 0.848 3.859
H -0.266 0.222 -2.354
H 2.481 -3.307 -0.323
N -1.967 -0.735 -4.064
H -1.506 0.061 -4.483
H 0.546 2.807 -2.627

CP(C)[C@]1(C(=O)N[C@H]2CCNc3cncnc32)CN[C@@H]2CC[C@H]21, C16H24N5OP:

Rotational constants (GHz): 0.384, 0.171, 0.145

47
C16H24N5OP
N 2.967 -1.137 2.506
C 1.038 -1.610 -2.389
C 0.072 -2.633 1.430
H 1.278 -1.932 -3.403
H 4.124 -1.242 0.727
C -3.436 1.755 -0.506
C 1.568 -1.501 2.409
H -0.948 1.900 -2.147
C 3.305 -0.641 1.123
H 2.109 -2.813 0.881
H 3.601 0.406 1.135
C 1.416 -1.972 0.995
H -5.580 1.814 -0.718
C -4.728 1.244 -0.364
N -3.184 2.944 -1.161
H -0.776 -1.950 1.465
C -2.406 0.953 0.001
H -3.952 3.593 -1.178
C 2.046 -0.822 0.200
C 0.751 -2.747 2.841
O 1.719 1.563 0.366
H 3.112 -0.388 3.169
H -4.114 -1.611 1.023
C 1.230 0.456 0.176
H -1.708 4.059 -0.126
H 0.188 2.846 -1.168
H 0.471 -2.411 -1.913
H 0.114 -2.661 3.717
C -3.924 -0.637 0.595
C -1.854 3.527 -1.073
H 0.903 -0.639 2.562
H 1.373 -3.638 2.904
H 4.007 0.627 -1.697
N -4.981 0.062 0.189
N -2.653 -0.246 0.527
C 3.139 0.241 -2.229
H -1.745 4.247 -1.881
N -0.085 0.310 -0.134
H 0.424 -0.712 -2.435
P 2.620 -1.358 -1.491
H 3.426 0.063 -3.265
C -0.979 1.441 -0.046
H -0.508 -0.600 -0.036
H -0.211 -3.554 0.927
H 2.351 0.995 -2.199
C -0.815 2.427 -1.199
H -0.765 1.981 0.885

CP(C)[C@]1(C(=O)N[C@@H]2CCNc3cncnc32)CN[C@H]2CC[C@H]21, C16H24N5OP:

Rotational constants (GHz): 0.428, 0.146, 0.146

47
C16H24N5OP
H -2.343 -4.643 2.159
H 2.950 2.522 0.719
H 2.967 0.557 -4.015
C 2.727 1.929 -0.164
H -4.103 -4.495 0.451
C 1.131 1.229 -1.805
H -1.784 2.002 -0.856
C 0.810 0.491 0.653
C 0.509 3.492 1.737
H 3.919 0.467 -2.524
N -1.791 -3.939 1.700
H 0.389 2.608 2.362
H 2.105 2.720 -3.236
C -3.663 -3.534 0.205
H 1.505 3.903 1.890
H 2.077 -0.760 -1.436
C -3.729 -1.633 -1.016
C -0.692 -3.377 2.472
C 2.928 0.661 -2.933
H 0.963 -2.038 2.138
C 2.335 2.002 -2.454
H -0.072 -4.198 2.827
C -2.481 -3.126 0.827
C -2.006 -1.860 0.456
C -0.771 -1.299 1.116
C 1.772 -0.112 -2.256
N -4.295 -2.796 -0.703
H -1.054 -2.827 3.348
H 0.149 1.429 -2.236
H -2.151 3.339 0.226
C 1.226 1.569 -0.312
H 1.149 -0.692 -2.934
N -2.616 -1.134 -0.479
H -0.623 -0.189 -0.644
H -1.620 1.787 0.895
N 3.100 2.638 -1.387
N -0.112 -0.400 0.200
H -0.213 4.254 2.032
C -1.487 2.489 0.072
H 3.303 1.004 -0.085
H -1.078 -0.732 2.005
H 0.493 -2.992 0.720
H 2.791 3.599 -1.305
O 1.258 0.429 1.792
C 0.118 -2.446 1.589
P 0.229 3.138 -0.042
H -4.218 -1.035 -1.771